**Enthalpies of homolysis (calculated, gas phase, 298.15 K, machine-learned potential, ±2 kJ/mol)**

OCc1ccc2nc(Cl)[nH]c2c1

bond: radicals formed | enthalpy of homolysis (kJ/mol)
C-H: OCc1c[c]c2nc(Cl)[nH]c2c1 + hydrogen atom ([H]) | 480
C-H: OCc1[c]c2[nH]c(Cl)nc2cc1 + hydrogen atom ([H]) | 480
C-H: OCc1[c]cc2nc(Cl)[nH]c2c1 + hydrogen atom ([H]) | 473
O-H: [O]Cc1ccc2nc(Cl)[nH]c2c1 + hydrogen atom ([H]) | 438
C-C: [CH2]O + Clc1nc2cc[c]cc2[nH]1 | 417
C-Cl: OCc1ccc2n[c][nH]c2c1 + chlorine atom ([Cl]) | 413
N-H: OCc1ccc2c(c1)[N]C(Cl)=N2 + hydrogen atom ([H]) | 406
C-H: O[CH]c1ccc2nc(Cl)[nH]c2c1 + hydrogen atom ([H]) | 347
C-O: hydroxyl radical ([OH]) + [CH2]c1ccc2nc(Cl)[nH]c2c1 | 340

OCc1ccc2nc(F)[nH]c2c1

C-F: OCc1ccc2n[c][nH]c2c1 + fluorine atom ([F]) | 543
C-H: OCc1c[c]c2nc(F)[nH]c2c1 + hydrogen atom ([H]) | 480
C-H: OCc1[c]c2[nH]c(F)nc2cc1 + hydrogen atom ([H]) | 480
C-H: OCc1[c]cc2nc(F)[nH]c2c1 + hydrogen atom ([H]) | 473
O-H: [O]Cc1ccc2nc(F)[nH]c2c1 + hydrogen atom ([H]) | 438
C-C: [CH2]O + Fc1nc2cc[c]cc2[nH]1 | 417
N-H: OCc1ccc2c(c1)[N]C(F)=N2 + hydrogen atom ([H]) | 397
C-H: O[CH]c1ccc2nc(F)[nH]c2c1 + hydrogen atom ([H]) | 348
C-O: hydroxyl radical ([OH]) + [CH2]c1ccc2nc(F)[nH]c2c1 | 341

OCc1ccc2nc[nH]c2c1

C-H: OCc1ccc2n[c][nH]c2c1 + hydrogen atom ([H]) | 483
C-H: OCc1c[c]c2nc[nH]c2c1 + hydrogen atom ([H]) | 479
C-H: OCc1[c]c2[nH]cnc2cc1 + hydrogen atom ([H]) | 477
C-H: OCc1[c]cc2nc[nH]c2c1 + hydrogen atom ([H]) | 473
O-H: [O]Cc1ccc2nc[nH]c2c1 + hydrogen atom ([H]) | 437
N-H: OCc1ccc2c(c1)[N]C=N2 + hydrogen atom ([H]) | 421
C-C: [CH2]O + [c]1ccc2nc[nH]c2c1 | 416
C-H: O[CH]c1ccc2nc[nH]c2c1 + hydrogen atom ([H]) | 346
C-O: hydroxyl radical ([OH]) + [CH2]c1ccc2nc[nH]c2c1 | 339

OCc1nc2ccc(Br)cc2[nH]1

C-H: OCc1nc2ccc(Br)[c]c2[nH]1 + hydrogen atom ([H]) | 480
C-H: OCc1nc2[c]cc(Br)cc2[nH]1 + hydrogen atom ([H]) | 479
C-H: OCc1nc2c[c]c(Br)cc2[nH]1 + hydrogen atom ([H]) | 478
C-C: [CH2]O + Brc1ccc2n[c][nH]c2c1 | 444
O-H: [O]Cc1nc2ccc(Br)cc2[nH]1 + hydrogen atom ([H]) | 440
N-H: OCC1=Nc2ccc(Br)cc2[N]1 + hydrogen atom ([H]) | 407
C-H: O[CH]c1nc2ccc(Br)cc2[nH]1 + hydrogen atom ([H]) | 351
C-Br: OCc1nc2cc[c]cc2[nH]1 + bromine atom ([Br]) | 344
C-O: hydroxyl radical ([OH]) + [CH2]c1nc2ccc(Br)cc2[nH]1 | 344